**Computed geometry (isolated molecules, Å, at the energy minimum)**

35
C10H22BrNSi
C -0.3597 0.0772 0.3537
C 2.0431 0.9966 -1.5082
H -0.8864 -1.8921 1.0198
Si 0.6981 -0.2725 -1.2077
H -2.7706 0.1919 -1.2966
C -2.7177 0.4600 -0.2408
C -0.4448 -0.2525 -2.6900
C 0.3689 0.3526 1.6894
H 1.9301 1.7155 1.0316
H 0.7145 -2.7385 -0.9187
C -1.4120 1.1904 0.0833
H 1.6660 2.0178 -1.4366
C 1.4657 -1.9784 -1.1360
H 2.4463 0.8623 -2.5139
H 0.1384 -0.4706 -3.5870
H -0.9272 0.7138 -2.8412
C -2.5737 -0.8162 0.5564
H 2.2322 -0.7307 1.4225
H -0.4206 0.3763 2.4473
H 1.7177 -0.5690 3.0963
H 1.8957 -2.2146 -2.1116
H -1.2191 -1.0151 -2.6057
H -3.6045 1.0258 0.0257
N -1.2282 -1.1292 0.4589
H 0.4184 2.5247 1.4395
C 1.0797 1.7036 1.7113
H 2.8706 0.8950 -0.8060
H 0.9291 -1.7385 2.0522
H 2.2606 -2.0618 -0.3968
H -1.1174 1.8785 -0.7083
H -1.5546 1.7742 0.9927
H -3.2425 -1.6357 0.3278
C 1.3619 -0.7378 2.0800
Br -3.2157 -0.4052 2.5024
H 1.4580 1.9021 2.7141
SMILES: CC(C)[C@]1([Si](C)(C)C)CC[C@H](Br)N1

35
C10H22BrNSi
C -0.4540 0.6599 2.7285
H 1.6340 1.3774 0.7691
H 0.1197 0.4066 -3.1716
H -0.5257 -3.0619 0.2036
H 1.0122 -1.4940 2.9812
H -0.2562 -1.2778 -3.5496
H 0.4056 1.3187 2.8640
H 1.2272 1.5135 -0.9369
C -1.3878 2.3048 -0.2600
Br -1.3885 2.8643 -2.2839
C -0.0453 2.7138 0.3066
C 1.0557 -1.1520 1.9473
H -0.7070 -3.3467 -1.5263
H 0.3513 3.6013 -0.1742
C 1.9737 -1.4467 -1.3205
H -2.2571 2.8741 0.0427
C -0.2029 -0.3539 1.6145
C -0.1762 0.2704 0.1908
C 0.8051 1.4611 0.0683
N -1.4781 0.9461 -0.0275
H -0.6110 0.1354 3.6712
Si 0.1474 -1.0609 -1.1585
H -0.1677 2.9145 1.3705
C -0.4268 -0.4721 -2.8314
H -1.0491 -1.0493 1.6158
H -1.3350 1.2666 2.5300
C -0.8306 -2.6034 -0.7367
H 2.3876 -1.9918 -0.4747
H 2.5548 -0.5316 -1.4462
H 1.1753 -2.0310 1.3183
H 2.1282 -2.0521 -2.2161
H -1.8981 -2.3827 -0.6671
H -2.2479 0.4376 -0.4277
H -1.4858 -0.2183 -2.8559
H 1.9529 -0.5399 1.8424
SMILES: CC(C)[C@]1([Si](C)(C)C)CC[C@@H](Br)N1

26
C8H10N6OS
N 0.5222 0.7469 3.8722
H -3.0858 1.2044 -1.0697
C -0.3900 0.4388 2.9266
H 1.0915 1.4985 -3.0130
N -2.0086 0.0013 0.2590
H -1.2710 -2.1045 1.5582
N 1.9779 -1.3364 -1.1452
C 0.1802 1.9232 -3.4261
H 2.8978 -0.8131 0.3930
N 1.3010 -0.9970 2.9497
H -1.2790 1.0108 2.7408
C -0.4180 -1.5169 1.2226
C -1.2463 0.2055 -1.8586
N -0.8766 -0.7108 0.1047
N 1.5396 -0.1234 3.8858
O 2.0241 -0.6168 0.0444
C -2.2295 0.5688 -0.9222
H 0.3697 2.2668 -4.4407
H -0.1560 2.7571 -2.8161
C 0.8095 -1.2977 -1.6689
C 0.1252 -0.6863 2.3362
C -0.3809 -0.6227 -1.1527
S -1.1111 0.6611 -3.5396
H 0.5247 1.5127 4.5215
H 0.3571 -2.1900 0.8717
H 0.7324 -1.7801 -2.6339
SMILES: CSc1cnn(Cc2c[nH]nn2)c1/C=N\O

48
C16H25F2N4P
H 1.4260 -0.8451 0.9735
H 0.7874 0.5110 -1.1171
H 5.9840 1.6420 1.3276
C 5.1498 -1.2715 -2.4316
H -1.1198 2.2853 1.6230
H -4.8424 0.3238 0.7650
C -2.3704 -3.0340 -0.8088
H 2.2166 2.1993 -0.1488
H 6.0242 -2.2194 -4.2909
H -4.2229 1.5041 -0.3716
H 0.9105 2.8669 0.8183
H -4.6390 -3.5153 1.0423
H -2.4206 -4.0613 -0.4486
H -1.3314 -0.5673 -1.5732
H -1.3383 -2.8341 -1.0926
N 2.1506 -0.1863 1.2128
H -3.5878 2.1297 1.9220
H -3.8236 -0.6764 -1.3074
C 5.6089 -1.7790 -3.4196
C -1.7443 1.8829 0.8248
P -2.9011 -1.9044 0.5438
N 5.2697 0.1893 -0.5952
C -3.1912 -0.3685 -0.4664
N 1.5551 1.0610 1.5373
H -2.7997 0.5801 2.1634
H 2.6868 -1.6743 -1.3099
C 1.3027 1.9406 0.3975
C 0.3025 1.3273 -0.5722
C -1.8801 0.1992 -1.0194
H 2.1531 1.5099 2.2173
C 4.9101 1.4887 1.3955
H -5.1805 -1.8856 1.4216
N 4.5969 -0.7191 -1.3302
H -1.9716 2.7089 0.1395
C -0.9829 0.8046 0.0599
H -5.1636 -2.4375 -0.2670
H 0.0552 2.0828 -1.3243
F 4.2963 2.6966 1.2304
C 3.2059 -0.2006 0.2967
H -2.1248 0.9850 -1.7441
C -3.9227 0.7182 0.3294
C -3.0416 1.3352 1.4113
C 4.4402 0.5020 0.3887
C -4.6398 -2.4839 0.6904
H -3.0070 -2.9377 -1.6911
H -0.7248 0.0202 0.7793
C 3.3432 -0.9690 -0.8322
F 4.5962 1.0758 2.6512
SMILES: C#Cn1cc(NNCC[C@H]2CCC[C@H](P(C)C)C2)c(C(F)F)n1